Enthalpies of isomers, calculated (isolated molecules, 298.15 K, machine-learned potential, ±0.2 kcal/mol)

C3H7NO4S:

isomer: enthalpy above the lowest of these (kcal/mol)
C[S@](=O)C[C@H](O)[N+](=O)[O-]: 0.2
C[S@](=O)C[C@@H](O)[N+](=O)[O-]: 0.0

C9H16O2:

C=C[C@H](OC/C=C/O)C(C)C: 2.3
C=C[C@H](OC/C=C\O)C(C)C: 0.0

C15H19F3N2O4:

C=C[C@H](C)O[C@@](C)(N)c1c(COC=O)cc(N)cc1OC(F)(F)F: 0.5
C=C[C@H](C)O[C@](C)(N)c1c(COC=O)cc(N)cc1OC(F)(F)F: 0.0